## Conformers (calculated, isolated molecules, atoms numbered as in the SMILES, hydrogens last, ±0.004 eV)

### ON[C@@H]1CCOCC[C@@H]1C(F)(F)F

conformer	shape	relative energy (eV)
1	H14-O1-N2-C3 127°; O1-N2-C3-C4 -70°; C8-C9-C10-F11 -68°	0.000
2	H14-O1-N2-C3 123°; O1-N2-C3-C4 -177°; C8-C9-C10-F11 59°	0.073
3	H14-O1-N2-C3 119°; O1-N2-C3-C4 56°; C8-C9-C10-F11 -178°	0.093
4	H14-O1-N2-C3 -122°; O1-N2-C3-C4 -59°; C8-C9-C10-F11 61°	0.116
5	H14-O1-N2-C3 -57°; O1-N2-C3-C4 -65°; C8-C9-C10-F11 171°	0.116

### ON[C@@H]1CCOCC[C@H]1C(F)(F)F

conformer	shape	relative energy (eV)
1	H14-O1-N2-C3 128°; O1-N2-C3-C4 -73°; C8-C9-C10-F11 59°	0.000
2	H14-O1-N2-C3 123°; O1-N2-C3-C4 -178°; C8-C9-C10-F11 53°; hydrogen bond N2-H···O6 2.21 Å	0.013
3	H14-O1-N2-C3 -123°; O1-N2-C3-C4 70°; C8-C9-C10-F11 -54°	0.091
4	H14-O1-N2-C3 -131°; O1-N2-C3-C4 -163°; C8-C9-C10-F11 70°	0.104
5	H14-O1-N2-C3 -125°; O1-N2-C3-C4 -58°; C8-C9-C10-F11 -165°	0.151